Computed positions (Å), relaxed molecules. Atoms in the order of the SMILES, hydrogens last

C=CCO/C=C\Br:

atom	x (Å)	y (Å)	z (Å)
C1	0.13	-0.98	-1.64
C2	1.04	-0.05	-1.39
C3	1.34	0.50	-0.03
O4	0.47	-0.01	0.98
C5	-0.75	0.56	1.00
C6	-1.77	0.06	1.69
Br7	-1.64	-1.53	2.67
H8	-0.47	-1.41	-0.85
H9	-0.03	-1.34	-2.64
H10	1.64	0.36	-2.19
H11	1.30	1.59	-0.04
H12	2.35	0.21	0.28
H13	-0.88	1.47	0.43
H14	-2.73	0.55	1.72

Angles: C1–C2–C3 125°, C2–C3–O4 113°, C3–O4–C5 114°, O4–C5–C6 123°, C5–C6–Br7 123°

C5=C6 Z: O4 and Br7 on the same side

C=CC/C=C/C(=O)CC:

atom	x (Å)	y (Å)	z (Å)
C1	-1.84	-2.01	-2.94
C2	-0.89	-1.13	-2.63
C3	0.29	-1.43	-1.76
C4	0.28	-0.60	-0.51
C5	1.21	0.30	-0.20
C6	1.20	1.15	1.02
O7	2.11	1.94	1.21
C8	0.06	1.01	2.00
C9	0.20	1.95	3.19
H10	-2.68	-1.73	-3.56
H11	-1.80	-3.02	-2.57
H12	-0.95	-0.11	-3.01
H13	1.22	-1.25	-2.30
H14	0.27	-2.49	-1.49
H15	-0.58	-0.74	0.14
H16	2.07	0.46	-0.84
H17	0.01	-0.03	2.33
H18	-0.88	1.20	1.46
H19	1.12	1.74	3.73
H20	-0.64	1.82	3.87
H21	0.23	2.98	2.86

Angles: C1–C2–C3 124°, C2–C3–C4 112°, C3–C4–C5 124°, C4–C5–C6 125°, C5–C6–O7 120°, C5–C6–C8 119°, O7–C6–C8 121°, C6–C8–C9 112°

C4=C5 E: C3 and C6 on opposite sides

CC(C)(C)[C@H](N)C(=O)NCBr:

atom	x (Å)	y (Å)	z (Å)
C1	0.99	1.26	-1.98
C2	0.07	0.40	-1.11
C3	0.54	-1.05	-1.14
C4	-1.35	0.49	-1.68
C5	0.08	0.96	0.34
N6	1.44	1.04	0.87
C7	-0.77	0.10	1.27
O8	-1.98	0.17	1.31
N9	-0.05	-0.76	2.06
C10	-0.70	-1.73	2.85
Br11	-1.01	-3.43	1.89
H12	0.86	0.98	-3.02
H13	2.04	1.11	-1.74
H14	0.75	2.32	-1.88
H15	-0.16	-1.71	-0.63
H16	1.52	-1.16	-0.69
H17	0.61	-1.39	-2.18
H18	-1.70	1.53	-1.69
H19	-1.35	0.12	-2.70
H20	-2.06	-0.09	-1.10
H21	-0.43	1.93	0.31
H22	2.04	1.54	0.22
H23	1.45	1.57	1.73
H24	0.94	-0.81	1.88
H25	-1.69	-1.38	3.12
H26	-0.11	-2.01	3.71

Angles: C1–C2–C3 110°, C1–C2–C4 108°, C1–C2–C5 109°, C3–C2–C4 110°, C3–C2–C5 111°, C4–C2–C5 109°, C2–C5–N6 111°, C2–C5–C7 111°, N6–C5–C7 109°, C5–C7–O8 123°, C5–C7–N9 114°, O8–C7–N9 123°, C7–N9–C10 121°, N9–C10–Br11 113°

C5 [C@H]: H21, N6, C7 anticlockwise seen from C2

Cc1ccc(/C=C\c2cccc(Cl)c2)cc1:

atom	x (Å)	y (Å)	z (Å)
C1	-3.36	2.08	-2.00
C2	-1.98	1.52	-1.79
C3	-1.30	0.86	-2.82
C4	-0.02	0.35	-2.62
C5	0.61	0.46	-1.38
C6	1.96	-0.09	-1.20
C7	2.47	-0.71	-0.12
C8	1.77	-1.08	1.12
C9	2.43	-0.97	2.35
C10	1.79	-1.33	3.53
C11	0.50	-1.83	3.51
C12	-0.15	-1.96	2.29
Cl13	-1.76	-2.60	2.24
C14	0.47	-1.60	1.10
C15	-0.06	1.14	-0.36
C16	-1.33	1.65	-0.56
H17	-3.34	3.17	-1.94
H18	-4.04	1.72	-1.23
H19	-3.75	1.80	-2.97
H20	-1.78	0.75	-3.79
H21	0.49	-0.15	-3.43
H22	2.62	0.02	-2.05
H23	3.52	-0.98	-0.15
H24	3.44	-0.59	2.37
H25	2.31	-1.23	4.47
H26	-0.01	-2.12	4.42
H27	-0.06	-1.72	0.16
H28	0.41	1.26	0.61
H29	-1.83	2.17	0.24

Angles: C1–C2–C3 121°, C1–C2–C16 121°, C3–C2–C16 118°, C2–C3–C4 121°, C3–C4–C5 121°, C4–C5–C6 120°, C4–C5–C15 118°, C6–C5–C15 122°, C5–C6–C7 128°, C6–C7–C8 128°, C7–C8–C9 120°, C7–C8–C14 122°, C9–C8–C14 119°, C8–C9–C10 121°, C9–C10–C11 121°, C10–C11–C12 119°, C11–C12–Cl13 120°, C11–C12–C14 121°, Cl13–C12–C14 119°, C8–C14–C12 120°, C5–C15–C16 121°, C2–C16–C15 121°

C6=C7 Z: C5 and C8 on the same side

C[S@](=O)C[C@H](CC=O)OC(F)(F)F:

atom	x (Å)	y (Å)	z (Å)
C1	0.40	-1.88	-1.65
S2	-1.11	-1.87	-0.67
O3	-2.08	-1.00	-1.38
C4	-0.52	-0.96	0.78
C5	0.03	0.45	0.61
C6	-0.75	1.36	-0.32
C7	-2.20	1.50	0.08
O8	-2.60	1.24	1.19
O9	1.38	0.39	0.09
C10	2.35	0.64	0.98
F11	2.28	1.88	1.48
F12	2.31	-0.20	2.02
F13	3.51	0.50	0.37
H14	1.19	-2.37	-1.09
H15	0.16	-2.46	-2.54
H16	0.69	-0.87	-1.92
H17	0.22	-1.59	1.27
H18	-1.40	-0.90	1.42
H19	0.06	0.90	1.60
H20	-0.31	2.36	-0.30
H21	-0.71	1.00	-1.35
H22	-2.88	1.87	-0.70

Angles: C1–S2–O3 107°, C1–S2–C4 100°, O3–S2–C4 108°, S2–C4–C5 120°, C4–C5–C6 116°, C4–C5–O9 110°, C6–C5–O9 107°, C5–C6–C7 113°, C6–C7–O8 123°, C5–O9–C10 115°, O9–C10–F11 113°, O9–C10–F12 112°, O9–C10–F13 108°, F11–C10–F12 107°, F11–C10–F13 108°, F12–C10–F13 109°

C5 [C@H]: H19, C6, O9 anticlockwise seen from C4

C=C(C)C/N=C(\CC#N)OC:

atom	x (Å)	y (Å)	z (Å)
C1	-0.29	0.13	-2.19
C2	0.46	-0.79	-1.58
C3	1.51	-1.58	-2.31
C4	0.33	-1.14	-0.12
N5	-0.74	-0.45	0.57
C6	-0.50	0.68	1.08
C7	0.80	1.46	1.05
C8	1.74	0.98	2.06
N9	2.48	0.58	2.85
O10	-1.44	1.37	1.74
C11	-2.71	0.73	1.87
H12	-0.16	0.34	-3.24
H13	-1.06	0.67	-1.65
H14	1.57	-1.28	-3.35
H15	2.49	-1.44	-1.85
H16	1.29	-2.65	-2.26
H17	0.14	-2.21	-0.04
H18	1.31	-0.98	0.36
H19	0.58	2.51	1.23
H20	1.26	1.36	0.06
H21	-3.32	1.41	2.44
H22	-3.14	0.54	0.89
H23	-2.59	-0.22	2.39

Angles: C1–C2–C3 122°, C1–C2–C4 124°, C3–C2–C4 114°, C2–C4–N5 115°, C4–N5–C6 119°, N5–C6–C7 128°, N5–C6–O10 122°, C7–C6–O10 110°, C6–C7–C8 112°, C7–C8–N9 179°, C6–O10–C11 116°

N5=C6 E: C4 and O10 on opposite sides

COc1ccc([C@H]2C[C@@H]2P(C)C)cc1:

atom	x (Å)	y (Å)	z (Å)
C1	-0.48	-0.82	-5.38
O2	-0.67	0.27	-4.51
C3	-0.21	0.12	-3.24
C4	0.44	-1.01	-2.76
C5	0.88	-1.04	-1.43
C6	0.67	0.03	-0.57
C7	1.15	-0.06	0.84
C8	1.63	1.16	1.58
C9	0.32	0.52	1.97
P10	0.23	-0.40	3.52
C11	-0.41	0.92	4.63
C12	-1.34	-1.32	3.23
C13	0.01	1.16	-1.07
C14	-0.42	1.21	-2.38
H15	0.58	-1.05	-5.51
H16	-1.00	-1.71	-5.02
H17	-0.90	-0.52	-6.34
H18	0.62	-1.86	-3.39
H19	1.39	-1.92	-1.07
H20	1.66	-0.98	1.07
H21	2.46	1.03	2.25
H22	1.59	2.10	1.05
H23	-0.58	1.05	1.65
H24	0.36	1.68	4.76
H25	-0.65	0.50	5.60
H26	-1.30	1.40	4.22
H27	-1.62	-1.85	4.13
H28	-1.18	-2.05	2.44
H29	-2.15	-0.65	2.94
H30	-0.16	2.01	-0.43
H31	-0.93	2.08	-2.77

Angles: C1–O2–C3 117°, O2–C3–C4 125°, O2–C3–C14 116°, C4–C3–C14 119°, C3–C4–C5 119°, C4–C5–C6 122°, C5–C6–C7 119°, C5–C6–C13 118°, C7–C6–C13 123°, C6–C7–C8 121°, C6–C7–C9 120°, C8–C7–C9 60°, C7–C8–C9 60°, C7–C9–C8 60°, C7–C9–P10 118°, C8–C9–P10 119°, C9–P10–C11 100°, C9–P10–C12 99°, C11–P10–C12 99°, C6–C13–C14 121°, C3–C14–C13 120°

NC(=O)[C@H]1CCC[C@H]1OS(=O)(=O)O:

atom	x (Å)	y (Å)	z (Å)
N1	2.73	0.70	0.96
C2	1.87	0.40	-0.02
O3	2.03	0.83	-1.16
C4	0.75	-0.55	0.36
C5	0.11	-0.31	1.75
C6	-1.35	-0.80	1.61
C7	-1.50	-1.30	0.17
C8	-0.43	-0.55	-0.60
O9	-0.83	0.84	-0.73
S10	-1.21	1.33	-2.19
O11	-2.18	0.47	-2.75
O12	-1.46	2.71	-2.04
O13	0.12	1.07	-2.95
H14	2.58	0.42	1.91
H15	3.48	1.34	0.75
H16	1.19	-1.56	0.33
H17	0.65	-0.85	2.53
H18	0.14	0.75	1.99
H19	-2.03	0.03	1.79
H20	-1.59	-1.58	2.33
H21	-1.28	-2.37	0.10
H22	-2.48	-1.13	-0.26
H23	-0.20	-0.96	-1.58
H24	0.89	1.08	-2.32

Angles: N1–C2–O3 121°, N1–C2–C4 116°, O3–C2–C4 123°, C2–C4–C5 116°, C2–C4–C8 114°, C5–C4–C8 104°, C4–C5–C6 105°, C5–C6–C7 106°, C6–C7–C8 104°, C4–C8–C7 103°, C4–C8–O9 106°, C7–C8–O9 109°, C8–O9–S10 116°, O9–S10–O11 110°, O9–S10–O12 104°, O9–S10–O13 101°, O11–S10–O12 121°, O11–S10–O13 107°, O12–S10–O13 112°